**Cube of single atoms of C and N, C9N10, calculated**

Start (Å):
N 0.03 0.05 0.06
C 1.49 -0.02 -0.01
C 2.98 0.05 -0.00
C 3.15 1.42 0.11
C 3.18 2.84 -0.06
C 2.15 3.17 -0.02
N 0.41 3.18 0.01
N -0.09 2.23 -0.06
C 0.00 0.01 2.25
N 2.14 -0.08 3.24
N 3.17 0.50 3.08
N 3.19 1.94 3.17
N 2.83 3.24 3.25
N 1.40 3.28 3.23
N 0.01 3.03 3.11
C 0.05 1.50 3.19
N 3.29 0.04 1.51
C 3.22 3.21 1.57
C -0.08 3.29 1.54

Relaxed: C9N10
Energy released: 924 kcal/mol, ±2%

Heated to 2200 K, 1.5 ps at each temperature: C6N3, C3N4 and N3